Reaction thermochemistry, computed (isolated molecules, 298.15 K, from a machine-learned potential, ±0.6 kcal/mol):

reaction	type	reaction enthalpy (kcal/mol)
CC=CCOS(C)(=O)=O + hydrogen bromide, Br = CCC(Br)COS(C)(=O)=O	addition of hydrogen bromide to the C=C bond	-16.4
CC=CCOS(C)(=O)=O + 1,3-butadiene, C=CC=C = CC1CC=CCC1COS(C)(=O)=O	Diels-Alder reaction with 1,3-butadiene	-40.2
CC=CCOS(C)(=O)=O + water, O = CC(O)CCOS(C)(=O)=O	addition of water to the C=C bond	-12.3
CC=CCOS(C)(=O)=O + hydrogen chloride, Cl = CC(Cl)CCOS(C)(=O)=O	addition of hydrogen chloride to the C=C bond	-16.3
CC=CCP(=O)(O)O + hydrogen bromide, Br = CCC(Br)CP(=O)(O)O	addition of hydrogen bromide to the C=C bond	-16.0
CC=CCP(=O)(O)O + hydrogen chloride, Cl = CCC(Cl)CP(=O)(O)O	addition of hydrogen chloride to the C=C bond	-14.3
CC=CCP(=O)(O)O + water, O = CC(O)CCP(=O)(O)O	addition of water to the C=C bond	-14.9
CC=CCP(=O)(O)O + methane, C = propene, C=CC + CCP(=O)(O)O	exchange of groups with methane	4.7
CCC=CCOOC + 1,3-butadiene, C=CC=C = CCC1CC=CCC1COOC	Diels-Alder reaction with 1,3-butadiene	-38.4
CCC=CCOOC + hydrogen, [H][H] = CCC=CCO + methanol, CO	reduction of the peroxide with hydrogen	-67.5
CCC=CCOOC + chlorine, ClCl = COOCC=CC(C)Cl + hydrogen chloride, Cl	chlorination of a saturated carbon	-31.0
CCC=CCOOC + hydrogen chloride, Cl = CCCC(Cl)COOC	addition of hydrogen chloride to the C=C bond	-16.1